Calculated electron affinities of radicals (gas phase, 298.15 K, machine-learned potential, ±0.02 eV)

radical: anion; electron affinity (eV)
C=CC([NH])C(=O)OCF: C=CC([NH-])C(=O)OCF; 1.617
C=C[C](N)C(=O)OCF: C=C[C-](N)C(=O)OCF; 1.637
C[C](CO)S(C)=O: C[C-](CO)S(C)=O; 1.740
ClCC1C=C[N]C=C1: ClCC1C=C[N-]C=C1; 1.770
[CH2]C(=O)CCCCCF: [CH2-]C(=O)CCCCCF; 1.997
CC(=O)[CH]CCCCF: CC(=O)[CH-]CCCCF; 2.010
[CH2]S(=O)C(C)CO: [CH2-]S(=O)C(C)CO; 2.097
CC(C[O])S(C)=O: CC(C[O-])S(C)=O; 2.568